**Computed conformers of C[S@](=O)COCOC[Si](C)(C)C (isolated molecules, atoms numbered as in the SMILES, hydrogens last, ±0.1 kcal/mol)**

| conformer | shape | ΔE (kcal/mol) |
| --- | --- | --- |
| 1 | C1-S2-C4-O5 51°; S2-C4-O5-C6 135°; C4-O5-C6-O7 -60°; O5-C6-O7-C8 -68°; C6-O7-C8-Si9 172° | 0.00 |
| 2 | C1-S2-C4-O5 -106°; S2-C4-O5-C6 79°; C4-O5-C6-O7 -72°; O5-C6-O7-C8 -69°; C6-O7-C8-Si9 -174° | 1.59 |
| 3 | C1-S2-C4-O5 56°; S2-C4-O5-C6 81°; C4-O5-C6-O7 124°; O5-C6-O7-C8 -70°; C6-O7-C8-Si9 -179° | 2.40 |
| 4 | C1-S2-C4-O5 -47°; S2-C4-O5-C6 -78°; C4-O5-C6-O7 69°; O5-C6-O7-C8 -178°; C6-O7-C8-Si9 176° | 2.44 |